**Calculated geometry and vibrations (gas phase, Å, at the energy minimum)**

CN[C@H](C(=O)N([C@H]1CN[C@](F)([N+](=O)[O-])[C@@H]1Cl)C(F)(F)F)C(F)F, C9H11ClF6N4O3:

Frequencies (harmonic, cm-1): 19, 30, 36, 50, 65, 73, 78, 86, 106, 128, 140, 155, 165, 185, 192, 201, 223, 252, 274, 284, 292, 318, 350, 355, 375, 399, 431, 454, 463, 498, 506, 534, 550, 566, 612, 618, 649, 660, 723, 742, 754, 763, 785, 843, 861, 894, 931, 953, 1011, 1028, 1047, 1075, 1092, 1097, 1128, 1150, 1154, 1165, 1178, 1188, 1214, 1223, 1235, 1242, 1249, 1287, 1308, 1320, 1336, 1339, 1352, 1384, 1386, 1394, 1407, 1418, 1466, 1475, 1484, 1505, 1514, 1529, 1538, 1630, 1737, 3034, 3074, 3087, 3104, 3127, 3132, 3141, 3146, 3156, 3542, 3616
Zero-point energy: 147.3 kcal/mol
Entropy at 298.15 K (vibrations below 60 cm^-1 counted as 60): 657.7 J/(mol K)
Rotational constants (GHz): 0.407, 0.159, 0.141

34
CN[C@H](C(=O)N([C@H]1CN[C@](F)([N+](=O)[O-])[C@@H]1Cl)C(F)(F)F)C(F)F
O -0.15 3.74 -2.32
F 0.37 -3.68 2.76
C 0.37 -4.10 -0.27
C 0.81 3.31 -0.22
H -0.69 -4.27 -0.45
H 1.37 1.47 0.61
H -1.14 -2.56 1.13
C 0.98 1.80 -0.35
C -0.28 -0.60 0.90
F -1.90 -1.92 -0.93
F -2.32 -0.04 -1.86
Cl 2.12 1.29 -1.60
H 0.91 -4.38 -1.17
O 0.02 0.17 1.80
H 0.08 -1.77 3.26
F 1.82 3.90 0.44
H -1.63 1.90 1.13
F 1.83 -2.10 2.38
H -0.64 1.47 -1.66
H 0.69 -4.75 0.55
N 0.84 3.98 -1.64
C 0.50 -2.36 2.45
N -0.42 3.46 0.42
C -0.45 1.33 -0.60
C -1.31 2.33 0.19
F -0.53 -1.09 -2.38
N -0.68 -0.09 -0.32
H -0.83 4.38 0.36
H 1.57 -2.47 0.07
C -1.33 -0.80 -1.36
O 1.79 4.64 -1.96
C -0.14 -2.11 1.09
N 0.58 -2.68 -0.03
H -2.19 2.61 -0.40

CN[C@H](C(=O)N([C@H]1CN[C@@](F)([N+](=O)[O-])[C@H]1Cl)C(F)(F)F)C(F)F, C9H11ClF6N4O3:

Frequencies (harmonic, cm-1): 21, 32, 40, 54, 61, 74, 79, 90, 106, 127, 144, 149, 165, 186, 198, 207, 221, 270, 278, 288, 312, 340, 350, 368, 381, 402, 422, 449, 473, 494, 504, 536, 564, 572, 588, 603, 633, 718, 729, 750, 756, 796, 801, 823, 868, 895, 919, 987, 1016, 1029, 1053, 1073, 1091, 1115, 1131, 1139, 1146, 1159, 1171, 1180, 1193, 1213, 1233, 1242, 1268, 1274, 1291, 1301, 1317, 1345, 1367, 1374, 1385, 1392, 1397, 1426, 1438, 1464, 1493, 1504, 1515, 1541, 1542, 1638, 1728, 2992, 3075, 3084, 3090, 3100, 3139, 3147, 3172, 3194, 3523, 3602
Zero-point energy: 147.4 kcal/mol
Entropy at 298.15 K (vibrations below 60 cm^-1 counted as 60): 655.0 J/(mol K)
Rotational constants (GHz): 0.425, 0.155, 0.149

34
CN[C@H](C(=O)N([C@H]1CN[C@@](F)([N+](=O)[O-])[C@H]1Cl)C(F)(F)F)C(F)F
C -1.54 0.19 2.21
F 0.35 -1.73 2.37
N 0.27 -0.46 0.50
H -1.78 -0.41 0.17
H 0.93 -3.25 -3.85
F 2.14 -1.54 1.22
C 0.56 -0.60 -0.86
N -2.67 1.11 2.09
C 1.88 -1.18 -1.41
C 1.05 -0.90 1.60
N -2.66 3.44 1.35
C -1.19 1.61 0.33
C -2.52 1.95 0.98
H 1.67 -3.70 -2.31
O -2.61 4.21 0.42
O -0.27 -0.22 -1.66
H 2.79 0.60 -2.28
H -0.78 0.57 2.89
C 2.93 -0.07 -1.44
F -3.53 1.78 0.06
H -1.89 -0.78 2.56
C 1.05 -2.96 -2.81
H 2.27 -1.99 -0.80
F 4.16 -0.62 -1.53
N 1.72 -1.67 -2.75
H -2.96 1.59 2.93
H 0.06 -2.96 -2.34
F 2.90 0.66 -0.29
O -2.81 3.71 2.53
C -1.05 0.14 0.76
Cl 0.12 2.60 0.99
F 1.44 0.11 2.37
H -1.22 1.76 -0.75
H 1.17 -0.99 -3.27